# Conformers (computed, gas phase, atoms numbered as in the SMILES, hydrogens last, ±0.1 kcal/mol)

## CN(/C=C\S(C)(=O)=O)Cc1ccc(N)cc1

conformer,shape,ΔE (kcal/mol)
1,C1-N2-C3-C4 12°; C3-C4-S5-C6 153°; C1-N2-C9-C10 -71°; N2-C9-C10-C11 158°; C12-C13-N14-H29 -27°,0.00
2,C1-N2-C3-C4 7°; C3-C4-S5-C6 160°; C1-N2-C9-C10 64°; N2-C9-C10-C11 49°; C12-C13-N14-H29 157°,0.88
3,C1-N2-C3-C4 4°; C3-C4-S5-C6 176°; C1-N2-C9-C10 64°; N2-C9-C10-C11 45°; C12-C13-N14-H29 -26°,1.04

## ONc1nc2c([nH]1)CCC[C@@H]2[C@@H](O)[C@@H]1CCCCc2[nH]ncc21

conformer,shape,ΔE (kcal/mol)
1,H24-O1-N2-C3 132°; O1-N2-C3-N4 151°; C10-C11-C12-O13 173°; C11-C12-O13-H35 51°; C11-C12-C14-C15 -144°; hydrogen bond O13-H···N4 1.96 Å,0.00
2,H24-O1-N2-C3 131°; O1-N2-C3-N4 150°; C10-C11-C12-O13 -64°; C11-C12-O13-H35 -65°; C11-C12-C14-C15 -176°,0.72
3,H24-O1-N2-C3 132°; O1-N2-C3-N4 147°; C10-C11-C12-O13 62°; C11-C12-O13-H35 81°; C11-C12-C14-C15 -65°,1.81
4,H24-O1-N2-C3 133°; O1-N2-C3-N4 145°; C10-C11-C12-O13 -63°; C11-C12-O13-H35 -51°; C11-C12-C14-C15 -180°,2.12
5,H24-O1-N2-C3 132°; O1-N2-C3-N4 150°; C10-C11-C12-O13 174°; C11-C12-O13-H35 39°; C11-C12-C14-C15 -73°; hydrogen bond O13-H···N4 2.05 Å,2.36

## ONc1nc2c([nH]1)CCC[C@@H]2[C@@H](O)[C@H]1CCCCc2[nH]ncc21

conformer,shape,ΔE (kcal/mol)
1,H24-O1-N2-C3 53°; O1-N2-C3-N4 -133°; C10-C11-C12-O13 169°; C11-C12-O13-H35 47°; C11-C12-C14-C15 160°; hydrogen bond O1-H···N21 1.96 Å; hydrogen bond O13-H···N4 2.00 Å,0.00
2,H24-O1-N2-C3 132°; O1-N2-C3-N4 149°; C10-C11-C12-O13 -68°; C11-C12-O13-H35 -65°; C11-C12-C14-C15 52°,4.03
3,H24-O1-N2-C3 -133°; O1-N2-C3-N4 -145°; C10-C11-C12-O13 -64°; C11-C12-O13-H35 -70°; C11-C12-C14-C15 55°,4.24
4,H24-O1-N2-C3 133°; O1-N2-C3-N4 145°; C10-C11-C12-O13 54°; C11-C12-O13-H35 73°; C11-C12-C14-C15 169°,4.77
5,H24-O1-N2-C3 132°; O1-N2-C3-N4 149°; C10-C11-C12-O13 -40°; C11-C12-O13-H35 -64°; C11-C12-C14-C15 -58°,5.40

## ONc1nc2c([nH]1)CCC[C@@H]2[C@H](O)[C@H]1CCCCc2[nH]ncc21

conformer,shape,ΔE (kcal/mol)
1,H24-O1-N2-C3 131°; O1-N2-C3-N4 152°; C10-C11-C12-O13 -77°; C11-C12-O13-H35 -62°; C11-C12-C14-C15 171°,0.00
2,H24-O1-N2-C3 132°; O1-N2-C3-N4 148°; C10-C11-C12-O13 176°; C11-C12-O13-H35 49°; C11-C12-C14-C15 160°; hydrogen bond O13-H···N4 1.88 Å,0.24
3,H24-O1-N2-C3 -132°; O1-N2-C3-N4 -148°; C10-C11-C12-O13 174°; C11-C12-O13-H35 51°; C11-C12-C14-C15 65°; hydrogen bond O13-H···N4 1.97 Å,1.96
4,H24-O1-N2-C3 133°; O1-N2-C3-N4 144°; C10-C11-C12-O13 -64°; C11-C12-O13-H35 -179°; C11-C12-C14-C15 176°,3.02

## CC(=O)c1ccnc(F)n1

conformer,shape,ΔE (kcal/mol)
1,C1-C2-C4-C5 -180°,0.00
2,C1-C2-C4-C5 0°,5.57

## COC[C@@H](N)C(=O)NCc1ccc(C#N)cc1

conformer,shape,ΔE (kcal/mol)
1,C1-O2-C3-C4 -179°; O2-C3-C4-N5 61°; C3-C4-N5-H24 -157°; C3-C4-C6-O7 75°; C4-C6-N8-C9 -180°; hydrogen bond N8-H···N5 2.14 Å,0.00
2,C1-O2-C3-C4 -179°; O2-C3-C4-N5 61°; C3-C4-N5-H24 -41°; C3-C4-C6-O7 74°; C4-C6-N8-C9 179°; hydrogen bond N8-H···N5 2.15 Å,0.01
3,C1-O2-C3-C4 179°; O2-C3-C4-N5 58°; C3-C4-N5-H24 -68°; C3-C4-C6-O7 34°; C4-C6-N8-C9 -180°,0.49
4,C1-O2-C3-C4 77°; O2-C3-C4-N5 57°; C3-C4-N5-H24 -154°; C3-C4-C6-O7 75°; C4-C6-N8-C9 179°; hydrogen bond N8-H···N5 2.15 Å,0.65
5,C1-O2-C3-C4 174°; O2-C3-C4-N5 169°; C3-C4-N5-H24 -139°; C3-C4-C6-O7 -114°; C4-C6-N8-C9 -168°; hydrogen bond N5-H···O7 2.17 Å; hydrogen bond N8-H···O2 2.04 Å,1.06